Electron affinities of radicals (calculated, gas phase, 298.15 K, from a machine-learned potential, ±2 kJ/mol)

radical: anion, electron affinity (kJ/mol)
- C=CN1CCOC([NH])C1: C=CN1CCOC([NH-])C1, 149
- [CH2]C(=O)NC1CN(C=C)CCO1: C=CN1CCOC(NC([CH2-])=O)C1, 174
- C=CN1CCOC([N]C(C)=O)C1: C=CN1CCOC([N-]C(C)=O)C1, 305